Computed isomers of C2H6N2O (gas phase, 298.15 K, from a machine-learned potential, ±0.6 kJ/mol)

isomer: ΔH relative to the lowest isomer listed (kJ/mol)
- N/N=C\CO: 7.6
- N/N=C/CO: 0.0